# Tautomers, calculated (isolated molecules, 298.15 K, ±0.4 to 1 kcal/mol)

tautomer A: tautomer B, ΔH (A to B) (kcal/mol), ΔG (A to B) (kcal/mol), B at equilibrium (%)
- NCn1nnnc1N: N=c1[nH]nnn1CN, 10.3, 9.8, <1
- NCn1nnnc1N: N=c1nn[nH]n1CN, 27.6, 27.7, <1
- NN(C(=O)CC(=O)Cc1cncs1)C(F)F: NN(C(=O)CC(O)=Cc1cncs1)C(F)F, 5.0, 5.1, <1
- NN(C(=O)CC(=O)Cc1cncs1)C(F)F: NN(C(=O)C=C(O)Cc1cncs1)C(F)F, -0.9, -0.7, 77
- NN(C(=O)CC(=O)Cc1cncs1)C(F)F: NN(C(O)=CC(=O)Cc1cncs1)C(F)F, 4.8, 5.3, <1
- NN(C(=O)CC(=O)Cc1cncs1)C(F)F: NN(C(O)=CC(O)=Cc1cncs1)C(F)F, 21.6, 21.7, <1
- NN(C(=O)Nc1ccccc1)c1cnsn1: NN(C(O)=Nc1ccccc1)c1cnsn1, 16.5, 16.4, <1
- NN(CNc1nc2c([nH]1)NCC2(NO)C(F)F)c1ccccc1: NN(CNc1nc2c([nH]1)C(NO)(C(F)F)CN2)c1ccccc1, 1.0, 0.4, 33
- NN(CNc1nc2c([nH]1)NCC2(NO)C(F)F)c1ccccc1: NN(CN=c1[nH]c2c([nH]1)C(NO)(C(F)F)CN2)c1ccccc1, 11.2, 10.4, <1
- NN(CNc1nc2c([nH]1)NCC2(NO)C(F)F)c1ccccc1: NN(CNC1=NC2=NCC(NO)(C(F)F)C2N1)c1ccccc1, -4.5, -4.5, >99
- NN(CNc1nc2c([nH]1)NCC2(NO)C(F)F)c1ccccc1: NN(CNC1=NC2C(=N1)NCC2(NO)C(F)F)c1ccccc1, -11.2, -10.9, >99
- NN(Cc1nccnn1)C(=O)NC1CCOc2nncnc21: NN(Cc1nccnn1)C(O)=NC1CCOc2nncnc21, 16.4, 16.7, <1
- NNC(=NO)C1CC(C#CC(=O)O)(Sc2cncnc2)CCO1: NNC(N=O)C1CC(C#CC(=O)O)(Sc2cncnc2)CCO1, 24.0, 24.7, <1
- NNC(=NO)C1CC(C#CC(=O)O)(Sc2cncnc2)CCO1: NN=C(NO)C1CC(C#CC(=O)O)(Sc2cncnc2)CCO1, 6.4, 6.3, <1
- NNC1(C=NO)CCC(S)C1: NNC1(CN=O)CCC(S)C1, 14.9, 14.8, <1